# Isomers (calculated, gas phase, 298.15 K, ±1 kJ/mol)

## C12H13F5N2OS

| isomer | relative enthalpy (kJ/mol) |
| --- | --- |
| FC(F)[C@H]1C[C@H](/N=C/c2ccsc2)[C@H](OC(F)(F)F)CN1 | 3.7 |
| FC(F)[C@H]1C[C@H](/N=C\c2ccsc2)[C@@H](OC(F)(F)F)CN1 | 34.1 |
| FC(F)[C@H]1C[C@H](/N=C/c2ccsc2)[C@@H](OC(F)(F)F)CN1 | 3.3 |
| FC(F)[C@H]1C[C@@H](/N=C/c2ccsc2)[C@H](OC(F)(F)F)CN1 | 0.0 |

## C7H9NO

| isomer | relative enthalpy (kJ/mol) |
| --- | --- |
| C#C[C@H]1NC(=O)[C@@H]1CC | 0.0 |
| C#C[C@H]1NC(=O)[C@H]1CC | 0.0 |

## C7H11FS

| isomer | relative enthalpy (kJ/mol) |
| --- | --- |
| C=C[C@H](F)S/C=C\CC | 0.0 |
| C=C[C@H](F)S/C=C/CC | 0.1 |

## C15H17NO

| isomer | relative enthalpy (kJ/mol) |
| --- | --- |
| C=C[C@H](O/C=C\C(C)C)c1ccc(C#N)cc1 | 2.0 |
| C=C[C@H](O/C=C/C(C)C)c1ccc(C#N)cc1 | 0.0 |